Bonds broken and formed (calculated, gas phase, 298.15 K, bond dissociation enthalpies in kJ/mol, ±2 kJ/mol):

CC(Cl)CC(N)=O + CCl → CN + CC(Cl)CC(=O)Cl: ΔH 61 kJ/mol
  broken: N-C in CC(Cl)CC(N)=O 415, C-Cl in CCl 350
  formed: N-C in CN 352, C-Cl in CC(Cl)CC(=O)Cl 352

CC(C)CC(N)CO + [H][H] → O + CC(C)CC(C)N: ΔH -83 kJ/mol
  broken: O-C in CC(C)CC(N)CO 405, H-H in [H][H] 435
  formed: O-H in O 496, C-H in CC(C)CC(C)N 427